One bond to hydrogen stretched or pressed, calculated positions (Å) and forces (eV/Å, ±0.009). Atoms in the order of the SMILES, hydrogens last

molecule                     bond    relaxed length (Å)  length (Å)  force on H, away from its neighbour (eV/Å)  energy above the relaxed shape (eV)
CC#CCC(=O)C[C@H](O)C=O       C4–H16  1.088               1.306       -3.970                                      0.531
Cl[C@H]1CC[C@H]1[C@H]1CO1    C3–H11  1.087               1.413       -4.583                                      1.009
CS[C@H]1CC[C@H](CF)C1=O      C4–H15  1.088               1.415       -4.468                                      0.990
CSCC(=S)OCC(=O)O             C1–H12  1.088               0.958       6.423                                       0.367
CN(C)N(C#N)C(=O)O            C1–H10  1.086               1.303       -4.034                                      0.535
OCCC/N=C/C(F)(F)F            C6–H18  1.092               1.420       -4.331                                      0.968
N#CCc1ccc(C#N)[nH]1          C6–H14  1.075               0.989       4.011                                       0.158
COC(=O)[C@H](CC(C)=O)C(=O)O  C5–H16  1.095               1.314       -3.807                                      0.512

**CC#CCC(=O)C[C@H](O)C=O**

Positions:
C1 -1.188 -0.238 -3.891
C2 -0.962 0.425 -2.610
C3 -0.778 0.983 -1.558
C4 -0.561 1.632 -0.267
C5 -0.412 0.656 0.884
O6 -0.897 0.905 1.969
C7 0.381 -0.607 0.643
C8 0.961 -1.158 1.934
O9 -0.016 -1.582 2.858
C10 1.893 -0.147 2.584
O11 2.382 0.787 1.996
H12 -0.328 -0.114 -4.546
H13 -1.359 -1.303 -3.748
H14 -2.060 0.182 -4.390
H15 0.371 2.206 -0.291
H16 -1.528 2.459 0.027
H17 -0.288 -1.344 0.195
H18 1.169 -0.405 -0.082
H19 1.568 -2.039 1.710
H20 -0.603 -0.826 2.984
H21 2.095 -0.332 3.652

Forces:
C1 -0.012 -0.018 0.001
C2 -0.014 -0.037 -0.075
C3 -0.060 0.195 0.249
C4 -2.582 2.068 0.605
C5 -0.226 0.180 0.081
O6 0.037 -0.057 0.034
C7 0.011 0.015 -0.069
C8 -0.002 0.035 0.028
O9 0.003 -0.027 -0.004
C10 0.025 0.013 -0.021
O11 -0.017 -0.021 0.014
H12 0.003 0.001 -0.005
H13 0.001 0.019 -0.005
H14 0.014 -0.007 0.012
H15 -0.134 0.126 0.024
H16 2.958 -2.501 -0.868
H17 0.003 0.009 0.000
H18 0.004 -0.010 0.004
H19 -0.005 -0.001 -0.003
H20 -0.005 0.016 -0.002
H21 -0.003 0.000 0.001

**Cl[C@H]1CC[C@H]1[C@H]1CO1**

Positions:
Cl1 1.164 -2.578 0.096
C2 0.365 -1.325 -0.880
C3 -1.145 -1.132 -0.722
C4 -0.898 0.383 -0.903
C5 0.585 0.160 -0.512
C6 0.886 0.407 0.937
C7 0.410 1.602 1.627
O8 -0.204 0.332 1.859
H9 0.647 -1.517 -1.912
H10 -1.786 -1.647 -1.433
H11 -1.547 -1.412 0.603
H12 -0.993 0.703 -1.938
H13 -1.477 1.041 -0.260
H14 1.339 0.667 -1.114
H15 1.793 -0.061 1.304
H16 0.975 1.997 2.462
H17 -0.207 2.314 1.091

Forces:
Cl1 0.027 0.019 -0.035
C2 -0.072 -0.076 0.344
C3 -1.049 -0.687 3.520
C4 -0.072 -0.046 0.265
C5 -0.007 -0.017 -0.006
C6 -0.004 -0.018 0.025
C7 0.029 0.031 0.033
O8 0.020 0.033 0.019
H9 -0.049 -0.021 -0.027
H10 -0.100 -0.064 0.254
H11 1.321 0.878 -4.300
H12 -0.034 -0.041 -0.023
H13 0.021 0.007 -0.025
H14 -0.002 0.005 -0.012
H15 -0.017 0.006 -0.014
H16 -0.011 -0.007 -0.022
H17 -0.001 -0.001 0.003

**CS[C@H]1CC[C@H](CF)C1=O**

Positions:
C1 -2.806 1.552 0.292
S2 -2.267 -0.151 0.070
C3 -0.663 -0.088 0.925
C4 -0.005 -1.461 0.849
C5 0.578 -1.537 -0.574
C6 1.000 -0.101 -0.913
C7 2.481 0.160 -0.762
F8 2.895 -0.247 0.505
C9 0.229 0.784 0.071
O10 0.338 1.985 0.146
H11 -2.093 2.246 -0.147
H12 -3.763 1.640 -0.216
H13 -2.936 1.775 1.348
H14 -0.797 0.311 1.928
H15 -0.910 -2.513 1.128
H16 0.803 -1.499 1.580
H17 -0.184 -1.875 -1.273
H18 1.416 -2.231 -0.625
H19 0.723 0.192 -1.927
H20 2.697 1.223 -0.855
H21 3.058 -0.409 -1.488

Forces:
C1 0.004 0.009 -0.035
S2 0.014 -0.003 -0.002
C3 -0.223 -0.218 0.112
C4 -2.318 -2.638 0.622
C5 -0.134 -0.228 0.039
C6 -0.014 0.048 0.046
C7 0.012 0.004 0.039
F8 -0.021 0.009 -0.021
C9 0.068 -0.019 -0.061
O10 -0.025 -0.034 0.022
H11 -0.007 0.006 0.008
H12 0.006 0.001 0.006
H13 -0.002 0.005 0.012
H14 0.007 -0.018 0.007
H15 2.857 3.331 -0.842
H16 -0.195 -0.233 0.064
H17 0.009 0.011 -0.011
H18 -0.028 0.006 0.014
H19 -0.011 -0.013 -0.006
H20 -0.002 -0.013 0.002
H21 0.005 -0.010 -0.013

**CSCC(=S)OCC(=O)O**

Positions:
C1 -0.604 -2.310 -2.352
S2 -1.216 -2.448 -0.664
C3 0.213 -1.801 0.242
C4 0.312 -0.313 0.103
S5 1.308 0.449 -0.936
O6 -0.557 0.280 0.927
C7 -0.627 1.690 0.904
C8 0.540 2.306 1.644
O9 1.325 1.716 2.329
O10 0.546 3.637 1.458
H11 0.302 -2.899 -2.481
H12 -1.293 -2.663 -2.916
H13 -0.413 -1.274 -2.620
H14 0.047 -2.060 1.287
H15 1.121 -2.271 -0.122
H16 -0.649 2.069 -0.116
H17 -1.548 1.954 1.419
H18 1.288 3.985 1.970

Forces:
C1 4.477 2.285 3.578
S2 0.052 0.024 0.038
C3 -0.020 0.006 0.026
C4 0.007 -0.012 0.000
S5 0.000 -0.001 -0.001
O6 -0.005 -0.003 0.002
C7 0.000 0.024 -0.012
C8 0.018 0.000 0.025
O9 -0.016 0.007 -0.020
O10 -0.004 -0.014 -0.003
H11 0.043 0.067 0.066
H12 -4.633 -2.368 -3.766
H13 0.076 -0.009 0.072
H14 0.003 0.010 -0.015
H15 0.002 -0.006 -0.002
H16 -0.005 -0.001 0.012
H17 0.009 -0.006 0.002
H18 -0.005 -0.002 -0.002

**CN(C)N(C#N)C(=O)O**

Positions:
C1 0.814 1.437 0.055
N2 0.011 0.283 0.463
C3 0.763 -0.633 1.322
N4 -0.473 -0.403 -0.675
C5 0.400 -0.948 -1.539
N6 1.256 -1.370 -2.199
C7 -1.865 -0.499 -0.888
O8 -2.323 -1.061 -1.833
O9 -2.556 0.103 0.074
H10 0.085 2.223 -0.686
H11 1.117 1.968 0.953
H12 1.705 1.132 -0.502
H13 0.118 -1.457 1.614
H14 1.650 -1.025 0.815
H15 1.070 -0.085 2.208
H16 -1.895 0.466 0.694

Forces:
C1 -2.024 2.027 -1.938
N2 -0.095 0.154 -0.193
C3 0.068 0.017 0.009
N4 0.010 -0.024 0.041
C5 0.052 -0.009 -0.031
N6 -0.039 0.016 0.026
C7 -0.012 0.053 0.053
O8 -0.017 -0.025 -0.030
O9 0.014 -0.024 -0.035
H10 2.269 -2.426 2.289
H11 -0.102 0.115 -0.071
H12 -0.113 0.105 -0.139
H13 -0.007 0.010 -0.008
H14 -0.008 0.001 0.005
H15 0.002 -0.004 0.011
H16 0.003 0.014 0.010

**OCCC/N=C/C(F)(F)F**

Positions:
O1 -2.194 -0.443 0.304
C2 -1.268 -0.389 1.384
C3 -0.233 -1.470 1.160
C4 0.454 -1.348 -0.193
N5 1.147 -0.073 -0.278
C6 0.753 0.727 -1.168
C7 1.389 2.085 -1.309
F8 0.460 3.040 -1.137
F9 2.365 2.304 -0.446
F10 1.882 2.238 -2.545
H11 -2.868 0.225 0.447
H12 -0.782 0.590 1.423
H13 -1.774 -0.556 2.338
H14 0.510 -1.411 1.956
H15 -0.713 -2.447 1.217
H16 -0.279 -1.468 -0.995
H17 1.207 -2.131 -0.285
H18 -0.297 0.466 -2.087

Forces:
O1 -0.046 0.015 0.024
C2 -0.003 0.027 0.010
C3 0.012 0.016 0.032
C4 0.056 -0.157 0.131
N5 -0.520 0.229 -0.677
C6 -2.555 -1.027 -2.013
C7 -0.261 0.188 -0.339
F8 0.079 -0.074 0.021
F9 -0.023 -0.054 0.002
F10 0.001 -0.023 0.083
H11 0.042 -0.028 -0.007
H12 -0.015 -0.014 -0.009
H13 0.007 0.000 -0.016
H14 -0.007 -0.011 -0.001
H15 -0.003 -0.012 -0.008
H16 0.029 0.077 -0.026
H17 0.000 -0.001 0.009
H18 3.208 0.848 2.784

**N#CCc1ccc(C#N)[nH]1**

Positions:
N1 3.144 -0.764 -1.327
C2 2.584 0.016 -0.683
C3 1.792 0.944 0.120
C4 0.362 0.497 0.218
C5 -0.701 1.084 0.871
C6 -1.833 0.267 0.656
C7 -1.424 -0.795 -0.122
C8 -2.158 -1.899 -0.623
N9 -2.755 -2.802 -1.036
N10 -0.085 -0.641 -0.380
H11 2.240 1.013 1.111
H12 1.851 1.932 -0.335
H13 -0.662 1.998 1.437
H14 -2.753 0.410 0.991
H15 0.481 -1.272 -0.926

Forces:
N1 -0.013 0.021 0.013
C2 0.023 -0.039 -0.024
C3 -0.023 0.007 0.019
C4 0.021 -0.025 -0.014
C5 0.032 -0.021 -0.032
C6 3.613 -0.593 -1.324
C7 0.043 0.031 0.010
C8 -0.002 -0.001 -0.007
N9 0.006 0.003 0.004
N10 0.030 0.009 -0.005
H11 0.000 0.000 -0.003
H12 0.003 0.009 -0.003
H13 -0.004 0.000 -0.001
H14 -3.726 0.591 1.362
H15 -0.007 0.008 0.003

**COC(=O)[C@H](CC(C)=O)C(=O)O**

Positions:
C1 -1.010 -1.635 2.431
O2 -1.032 -0.970 1.158
C3 -0.760 0.328 1.207
O4 -0.597 0.928 2.248
C5 -0.778 0.970 -0.165
C6 -0.339 0.032 -1.276
C7 1.088 -0.422 -1.058
C8 1.763 -1.117 -2.204
O9 1.642 -0.220 0.001
C10 0.010 2.288 -0.264
O11 0.399 2.675 -1.333
O12 0.174 2.993 0.846
H13 -1.245 -2.670 2.217
H14 -0.022 -1.545 2.872
H15 -1.749 -1.198 3.096
H16 -2.032 1.307 -0.368
H17 -0.409 0.545 -2.234
H18 -0.977 -0.851 -1.322
H19 2.707 -1.543 -1.881
H20 1.117 -1.892 -2.617
H21 1.942 -0.388 -2.994
H22 -0.104 2.443 1.607

Forces:
C1 -0.005 0.013 0.005
O2 0.015 0.001 -0.024
C3 -0.266 0.034 -0.093
O4 0.046 0.029 0.025
C5 -3.046 0.844 -0.509
C6 -0.204 0.049 -0.066
C7 -0.002 -0.005 -0.010
C8 -0.050 -0.012 -0.017
O9 0.026 0.017 0.055
C10 -0.252 0.022 -0.024
O11 0.041 -0.016 -0.009
O12 0.023 -0.003 -0.015
H13 -0.005 -0.010 -0.002
H14 0.011 0.001 0.011
H15 0.006 -0.002 -0.007
H16 3.627 -0.970 0.635
H17 0.006 -0.010 0.014
H18 0.013 0.005 0.003
H19 0.010 0.000 0.011
H20 0.015 0.015 0.005
H21 0.003 0.007 -0.007
H22 -0.014 -0.007 0.021